## Deprotonation enthalpies, calculated (gas phase, 298.15 K, ±1.8 kJ/mol)

### CS(=O)(=O)CN=[N+]=[N-]

| ion formed | atom | deprotonation enthalpy (kJ/mol) |
| --- | --- | --- |
| CS(=O)(=O)[CH-]N=[N+]=[N-] | C | 1493 |
| [CH2-]S(=O)(=O)CN=[N+]=[N-] | C | 1499 |

### CS(=O)CN=[N+]=[N-]

| ion formed | atom | deprotonation enthalpy (kJ/mol) |
| --- | --- | --- |
| CS(=O)[CH-]N=[N+]=[N-] | C | 1524 |
| [CH2-]S(=O)CN=[N+]=[N-] | C | 1528 |

### [N-]=[N+]=NCB(O)O

| ion formed | atom | deprotonation enthalpy (kJ/mol) |
| --- | --- | --- |
| [N-]=[N+]=NCB([O-])O | O | 1468 |